Enthalpies of isomers, calculated (isolated molecules, 298.15 K):

**C4H6FN3 (±0.4 kcal/mol)**

isomer,enthalpy above the lowest of these (kcal/mol)
Nc1cc(CF)n[nH]1,10.9
NCc1cc(F)n[nH]1,12.7
NCc1cc(F)[nH]n1,17.4
NCc1nc(F)c[nH]1,0.0
CCn1ncnc1F,7.4
NCc1c[nH]c(F)n1,1.9

**C14H12O (±0.7 kcal/mol)**

isomer,enthalpy above the lowest of these (kcal/mol)
C1=C(c2ccco2)[C@@H]1Cc1ccccc1,44.6
C(/C=C/c1ccco1)=C\c1ccccc1,7.3
C#CC/C(=C\C=C)C(=O)c1ccccc1,41.4
c1ccc([C@@H]2O[C@H]2c2ccccc2)cc1,0.0
C#C/C=C/C=C/C=C\Oc1ccccc1,55.6
Cc1ccc(C#CCc2ccco2)cc1,25.8
Cc1ccc(C=C=Cc2ccco2)cc1,22.9
C1=C(c2ccco2)C[C@@H]1c1ccccc1,22.2
C(=CCc1ccco1)=Cc1ccccc1,27.1
Cc1ccc([C@@H]2C=C2c2ccco2)cc1,41.4
Cc1ccc(CC#Cc2ccco2)cc1,27.7
C(#Cc1ccco1)CCc1ccccc1,28.6

**C8H9NO3 (±0.2 kcal/mol)**

isomer,enthalpy above the lowest of these (kcal/mol)
CC(=O)C/C=C\C(=O)OCC#N,0.0
CC(=O)C/C=C/C(=O)OCC#N,0.0